**Calculated bond dissociation enthalpies (gas phase, 298.15 K, machine-learned potential, ±0.5 kcal/mol)**

**OCc1cnc(S)cn1**

| bond | radicals formed | bond dissociation enthalpy (kcal/mol) |
| --- | --- | --- |
| C-H | OCc1cnc(S)[c]n1 + [H] | 108.3 |
| C-H | OCc1[c]nc(S)cn1 + [H] | 107.6 |
| O-H | [O]Cc1cnc(S)cn1 + [H] | 106.0 |
| C-C | [CH2]O + Sc1cn[c]cn1 | 97.9 |
| C-S | OCc1cn[c]cn1 + [SH] | 85.3 |
| S-H | OCc1cnc([S])cn1 + [H] | 85.0 |
| C-O | [OH] + [CH2]c1cnc(S)cn1 | 82.0 |
| C-H | O[CH]c1cnc(S)cn1 + [H] | 78.3 |

**Oc1cnc(-c2ccccc2)cn1**

| bond | radicals formed | bond dissociation enthalpy (kcal/mol) |
| --- | --- | --- |
| C-C | Oc1cn[c]cn1 + [c]1ccccc1 | 116.0 |
| C-O | [OH] + [c]1cnc(-c2ccccc2)cn1 | 114.3 |
| C-H | Oc1cnc(-c2cc[c]cc2)cn1 + [H] | 113.0 |
| C-H | Oc1cnc(-c2c[c]ccc2)cn1 + [H] | 112.6 |
| C-H | Oc1cnc(-c2[c]cccc2)cn1 + [H] | 111.5 |
| C-H | Oc1[c]nc(-c2ccccc2)cn1 + [H] | 107.6 |
| C-H | Oc1cnc(-c2ccccc2)[c]n1 + [H] | 106.9 |
| O-H | [O]c1cnc(-c2ccccc2)cn1 + [H] | 91.9 |

**Oc1cnc(Br)cn1**

| bond | radicals formed | bond dissociation enthalpy (kcal/mol) |
| --- | --- | --- |
| C-O | [OH] + Brc1cn[c]cn1 | 114.6 |
| C-H | Oc1cnc(Br)[c]n1 + [H] | 109.9 |
| C-H | Oc1[c]nc(Br)cn1 + [H] | 109.0 |
| O-H | [O]c1cnc(Br)cn1 + [H] | 94.7 |
| C-Br | Oc1cn[c]cn1 + [Br] | 78.2 |

**Oc1cnc(C(F)(F)F)cn1**

| bond | radicals formed | bond dissociation enthalpy (kcal/mol) |
| --- | --- | --- |
| C-F | Oc1cnc([C](F)F)cn1 + [F] | 119.7 |
| C-O | [OH] + FC(F)(F)c1cn[c]cn1 | 115.5 |
| C-H | Oc1cnc(C(F)(F)F)[c]n1 + [H] | 109.9 |
| C-H | Oc1[c]nc(C(F)(F)F)cn1 + [H] | 108.9 |
| C-C | Oc1cn[c]cn1 + F[C](F)F | 105.8 |
| O-H | [O]c1cnc(C(F)(F)F)cn1 + [H] | 99.2 |